Calculated positions (Å) and forces (eV/Å, ±0.009), distorted molecules. Atoms in the order of the SMILES, hydrogens last

**C#CC[C@@H]1CC[C@H]1Oc1ccccc1**

Energy above the relaxed shape: 0.615 eV

C1: at (2.745, 0.371, -2.224); force (0.886, 0.646, -4.756)
C2: at (2.538, 0.222, -1.045); force (-0.006, -0.003, 0.077)
C3: at (2.244, 0.021, 0.373); force (-0.005, -0.028, 0.028)
C4: at (1.306, -1.155, 0.621); force (0.021, 0.005, -0.045)
C5: at (1.704, -2.562, 0.123); force (-0.025, 0.007, 0.023)
C6: at (0.205, -2.840, -0.135); force (0.011, -0.001, -0.032)
C7: at (-0.004, -1.326, -0.178); force (-0.014, 0.013, 0.009)
O8: at (-1.215, -0.906, 0.412); force (0.002, -0.007, -0.003)
C9: at (-1.553, 0.412, 0.333); force (0.015, -0.005, -0.007)
C10: at (-0.834, 1.373, -0.374); force (0.014, -0.024, -0.005)
C11: at (-1.288, 2.691, -0.387); force (-0.027, 0.018, 0.015)
C12: at (-2.440, 3.059, 0.292); force (-0.004, -0.015, 0.000)
C13: at (-3.152, 2.088, 0.995); force (-0.012, 0.044, 0.007)
C14: at (-2.715, 0.774, 1.018); force (0.007, -0.028, 0.001)
H15: at (2.979, 0.541, -3.464); force (-0.878, -0.639, 4.655)
H16: at (1.810, 0.935, 0.778); force (-0.009, 0.020, 0.008)
H17: at (3.180, -0.151, 0.908); force (0.004, -0.002, -0.001)
H18: at (1.055, -1.198, 1.682); force (-0.007, -0.003, 0.025)
H19: at (2.265, -2.500, -0.808); force (0.005, 0.002, -0.009)
H20: at (2.226, -3.210, 0.822); force (0.006, -0.005, 0.000)
H21: at (-0.076, -3.414, -1.014); force (0.000, 0.005, 0.010)
H22: at (-0.280, -3.252, 0.748); force (-0.002, -0.006, 0.018)
H23: at (0.093, -0.943, -1.195); force (0.004, 0.000, -0.003)
H24: at (0.063, 1.118, -0.918); force (-0.011, 0.003, 0.006)
H25: at (-0.726, 3.432, -0.938); force (0.013, 0.007, -0.010)
H26: at (-2.782, 4.083, 0.276); force (0.005, -0.005, 0.001)
H27: at (-4.051, 2.358, 1.530); force (0.004, -0.006, -0.005)
H28: at (-3.254, 0.009, 1.558); force (0.002, 0.010, -0.005)

Bond to hydrogen, length, relaxed length, force on H away from its neighbour:
C1–H15 1.273 1.062 -4.780
C3–H16 1.090 1.090 0.023
C3–H17 1.092 1.092 0.003
C4–H18 1.091 1.091 0.026
C5–H19 1.089 1.089 0.010
C5–H20 1.087 1.087 0.006
C6–H21 1.087 1.087 -0.011
C6–H22 1.088 1.088 0.018
C7–H23 1.091 1.091 0.003
C10–H24 1.080 1.080 -0.013
C11–H25 1.081 1.081 0.017
C12–H26 1.080 1.080 -0.006
C13–H27 1.080 1.080 -0.007
C14–H28 1.080 1.080 -0.011

**O=C(O)C/C=C\[C@@H](O)Cc1ccccc1**

Energy above the relaxed shape: 2.048 eV

O1: at (2.317, 1.431, -3.144); force (-0.230, -0.154, 0.440)
C2: at (1.683, 0.581, -3.720); force (-1.652, -0.671, -0.755)
O3: at (2.136, 0.057, -4.878); force (-2.475, -1.206, 0.804)
C4: at (0.245, 0.022, -3.323); force (5.190, 2.819, 5.417)
C5: at (0.546, -0.800, -1.917); force (-1.467, -2.180, -10.722)
C6: at (0.532, -0.353, -0.777); force (1.034, 1.759, 7.274)
C7: at (0.436, 0.989, -0.168); force (0.318, 1.386, 0.178)
O8: at (0.400, 2.062, -1.105); force (1.828, -0.670, -1.310)
C9: at (-0.885, 1.080, 0.604); force (2.576, 4.264, 2.113)
C10: at (-0.931, 0.212, 1.789); force (-2.466, -1.728, -2.518)
C11: at (-0.248, 0.439, 2.917); force (1.893, -0.530, 3.700)
C12: at (-0.261, -0.486, 4.007); force (-3.208, -1.317, -3.645)
C13: at (-1.110, -1.643, 3.911); force (1.499, 0.794, -0.049)
C14: at (-1.792, -1.888, 2.728); force (-0.683, 1.140, -1.319)
C15: at (-1.738, -0.939, 1.652); force (-0.289, -1.108, 1.696)
H16: at (2.956, 0.448, -5.014); force (2.518, 1.118, -0.588)
H17: at (-0.265, 0.940, -3.098); force (-0.711, 0.073, 0.079)
H18: at (-0.139, -0.527, -4.043); force (-1.767, -2.661, -3.203)
H19: at (0.633, -1.865, -2.193); force (0.136, 0.563, 0.688)
H20: at (0.730, -1.107, -0.042); force (-0.011, -0.271, 0.693)
H21: at (1.313, 1.186, 0.529); force (-0.957, -0.627, -0.575)
H22: at (1.214, 1.928, -1.716); force (-1.741, 0.488, 1.262)
H23: at (-1.638, 0.981, -0.095); force (-1.832, -0.477, -1.165)
H24: at (-0.902, 2.212, 0.993); force (-0.123, -2.206, -0.959)
H25: at (0.383, 1.309, 3.078); force (-0.168, 0.042, -0.429)
H26: at (0.281, -0.365, 4.851); force (1.651, 0.696, 2.414)
H27: at (-1.129, -2.384, 4.711); force (-0.039, 0.343, -0.132)
H28: at (-2.463, -2.739, 2.616); force (0.299, 0.124, 0.154)
H29: at (-2.427, -1.092, 0.796); force (0.873, 0.199, 0.455)

Bond to hydrogen, length, relaxed length, force on H away from its neighbour:
O3–H16 0.919 0.966 2.811
C4–H17 1.074 1.086 0.417
C4–H18 0.983 1.086 4.520
C5–H19 1.104 1.083 -0.705
C6–H20 1.071 1.085 0.664
C7–H21 1.137 1.100 -1.199
O8–H22 1.027 0.967 -2.195
C9–H23 1.032 1.091 2.171
C9–H24 1.197 1.090 -2.396
C11–H25 1.087 1.083 -0.127
C12–H26 1.010 1.080 2.986
C13–H27 1.091 1.080 -0.329
C14–H28 1.089 1.080 -0.297
C15–H29 1.109 1.082 -0.921

**COCCN(C)C(=O)C[N+](=O)[O-]**

Energy above the relaxed shape: 1.851 eV

C1: at (-0.044, 2.926, -1.195); force (-3.266, -4.200, 1.438)
O2: at (0.553, 1.625, -1.006); force (0.823, 1.230, -0.635)
C3: at (1.189, 1.489, 0.259); force (-4.617, -0.068, 0.135)
C4: at (1.717, 0.130, 0.333); force (2.723, -0.676, 1.122)
N5: at (0.741, -0.865, 0.204); force (-1.972, -1.693, 1.632)
C6: at (0.407, -1.372, -1.075); force (-7.341, 0.714, 0.844)
C7: at (-0.018, -1.125, 1.285); force (-0.972, 0.557, 4.755)
O8: at (0.195, -0.670, 2.471); force (0.139, -0.755, -3.539)
C9: at (-1.264, -2.058, 1.247); force (1.534, 0.839, -3.704)
N10: at (-2.297, -1.427, 0.205); force (2.770, -2.868, 2.649)
O11: at (-2.363, -0.251, 0.195); force (-0.728, 2.668, -0.548)
O12: at (-2.874, -2.256, -0.429); force (-1.564, -0.592, -1.543)
H13: at (-0.890, 2.942, -0.475); force (0.035, 0.080, -0.276)
H14: at (-0.503, 2.898, -2.148); force (0.037, 0.324, -1.053)
H15: at (0.453, 3.762, -0.944); force (2.773, 2.586, 0.293)
H16: at (1.872, 2.223, 0.416); force (2.484, 2.057, 0.280)
H17: at (0.357, 1.693, 1.033); force (1.216, -0.675, -0.636)
H18: at (2.440, -0.096, -0.460); force (0.079, 0.538, 0.118)
H19: at (2.236, -0.022, 1.318); force (-0.442, 0.217, -0.856)
H20: at (-0.225, -0.583, -1.620); force (0.748, -1.121, 0.585)
H21: at (1.188, -1.502, -1.622); force (5.064, -1.025, -3.207)
H22: at (-0.239, -2.334, -1.085); force (1.319, 1.542, 0.384)
H23: at (-1.804, -2.108, 2.147); force (-0.121, -0.037, 1.159)
H24: at (-0.950, -3.017, 0.787); force (-0.717, 0.358, 0.605)

Bond to hydrogen, length, relaxed length, force on H away from its neighbour:
C1–H13 1.111 1.093 -0.204
C1–H14 1.058 1.086 0.924
C1–H15 1.004 1.093 3.598
C3–H16 1.015 1.096 3.203
C3–H17 1.155 1.095 -1.422
C4–H18 1.097 1.090 -0.144
C4–H19 1.124 1.087 -0.984
C6–H20 1.148 1.090 -1.459
C6–H21 0.962 1.087 6.071
C6–H22 1.159 1.087 -2.019
C9–H23 1.051 1.085 1.057
C9–H24 1.109 1.085 -0.764

**CC(C)Cl**

Energy above the relaxed shape: 0.161 eV

C1: at (1.188, -0.404, -0.255); force (-0.003, -0.156, -1.942)
C2: at (-0.340, -0.403, -0.267); force (0.903, -0.065, 1.365)
C3: at (-0.872, 0.703, 0.626); force (-1.227, 1.078, -2.857)
Cl4: at (-0.950, -0.242, -1.917); force (-0.109, 0.003, -0.224)
H5: at (1.563, -1.244, -0.867); force (-0.121, 0.403, 0.208)
H6: at (1.588, 0.526, -0.691); force (-0.255, -0.306, 0.134)
H7: at (1.604, -0.514, 0.713); force (0.081, -0.088, 1.109)
H8: at (-0.684, -1.365, 0.130); force (-0.074, 0.176, -0.343)
H9: at (-0.600, 1.704, 0.223); force (0.137, -0.661, 0.272)
H10: at (-1.961, 0.695, 0.580); force (-0.040, -0.093, 0.297)
H11: at (-0.543, 0.616, 1.601); force (0.707, -0.293, 1.979)

Bond to hydrogen, length, relaxed length, force on H away from its neighbour:
C1–H5 1.105 1.087 -0.463
C1–H6 1.102 1.088 -0.404
C1–H7 1.059 1.091 1.054
C2–H8 1.096 1.088 -0.255
C3–H9 1.113 1.088 -0.660
C3–H10 1.090 1.087 0.028
C3–H11 1.033 1.091 2.118

**c1csc(-c2cc(C3CCC3)[nH]n2)c1**

Energy above the relaxed shape: 0.655 eV

C1: at (0.579, -3.221, 3.496); force (-0.030, -0.180, 0.886)
C2: at (-0.081, -2.610, 4.544); force (0.142, 0.247, -0.218)
S3: at (-0.735, -1.039, 4.137); force (0.720, -1.319, -1.301)
C4: at (-0.165, -1.276, 2.472); force (0.051, 0.990, 0.309)
C5: at (-0.360, -0.243, 1.447); force (-1.961, 0.911, 4.311)
C6: at (0.049, -0.223, 0.185); force (0.927, 0.788, -4.236)
C7: at (-0.409, 0.981, -0.381); force (-0.639, 0.359, 2.069)
C8: at (-0.339, 1.616, -1.676); force (1.274, 0.537, -1.999)
C9: at (1.077, 1.822, -2.355); force (-0.495, -1.513, -0.663)
C10: at (0.417, 1.482, -3.754); force (0.183, -1.860, 3.349)
C11: at (-0.734, 0.810, -2.943); force (-1.238, -0.253, -0.452)
N12: at (-1.057, 1.620, 0.650); force (0.286, -1.119, 0.369)
N13: at (-1.065, 0.886, 1.795); force (0.666, -0.518, -0.829)
C14: at (0.558, -2.421, 2.315); force (-0.475, -0.437, 0.302)
H15: at (1.071, -4.207, 3.608); force (-0.404, 0.833, -0.211)
H16: at (-0.208, -2.970, 5.557); force (0.068, -0.020, -0.210)
H17: at (0.635, -0.945, -0.361); force (-0.081, -0.083, 0.139)
H18: at (-0.817, 2.591, -1.711); force (-0.379, -0.027, 0.329)
H19: at (1.703, 0.984, -2.042); force (0.079, 0.041, -0.069)
H20: at (1.656, 2.720, -2.264); force (-0.069, 0.623, 0.243)
H21: at (0.950, 0.862, -4.418); force (0.675, -0.603, -0.723)
H22: at (0.098, 2.331, -4.206); force (-0.963, 2.477, -1.449)
H23: at (-1.796, 0.950, -3.308); force (1.183, -0.097, 0.358)
H24: at (-0.598, -0.280, -2.784); force (0.160, 0.666, -0.110)
H25: at (-1.513, 2.527, 0.668); force (0.246, -0.472, -0.222)
H26: at (0.973, -2.723, 1.366); force (0.079, 0.030, 0.025)

Bond to hydrogen, length, relaxed length, force on H away from its neighbour:
C1–H15 1.108 1.077 -0.942
C2–H16 1.083 1.077 -0.198
C6–H17 1.078 1.075 -0.059
C8–H18 1.086 1.092 0.132
C9–H19 1.092 1.088 -0.006
C9–H20 1.072 1.088 0.505
C10–H21 1.053 1.086 1.152
C10–H22 1.013 1.089 3.025
C11–H23 1.132 1.087 -1.238
C11–H24 1.110 1.090 -0.650
N12–H25 1.015 1.002 -0.536
C14–H26 1.079 1.080 0.000

**C=C(C)[C@@H]1C[C@@H]1/C=C/OC(F)(F)F**

Energy above the relaxed shape: 0.255 eV

C1: at (0.452, 2.861, -0.719); force (-0.152, -0.107, 0.006)
C2: at (0.427, 1.656, -1.292); force (-0.505, -0.478, -0.795)
C3: at (1.674, 0.955, -1.744); force (0.072, 0.062, 0.038)
C4: at (-0.844, 0.877, -1.606); force (0.877, 1.637, 5.916)
C5: at (-2.057, 1.103, -0.696); force (0.342, -0.461, -0.864)
C6: at (-1.265, -0.175, -0.538); force (-0.140, 0.294, -0.753)
C7: at (-0.489, -0.389, 0.692); force (0.147, 0.060, -0.134)
C8: at (-0.364, -1.583, 1.258); force (0.004, 0.039, 0.006)
O9: at (0.342, -1.702, 2.454); force (-0.027, 0.025, -0.042)
C10: at (0.809, -2.931, 2.724); force (0.024, -0.037, 0.024)
F11: at (-0.172, -3.830, 2.853); force (-0.006, 0.000, -0.003)
F12: at (1.624, -3.387, 1.771); force (-0.004, 0.009, 0.001)
F13: at (1.477, -2.877, 3.860); force (-0.011, 0.006, -0.007)
H14: at (-0.456, 3.355, -0.403); force (-0.011, 0.030, -0.043)
H15: at (1.386, 3.382, -0.559); force (0.015, -0.057, 0.061)
H16: at (1.806, 0.025, -1.188); force (0.005, -0.017, 0.010)
H17: at (2.556, 1.576, -1.603); force (0.017, -0.017, 0.006)
H18: at (1.603, 0.687, -2.799); force (0.000, 0.010, -0.013)
H19: at (-0.995, 0.626, -2.559); force (-0.614, -0.963, -3.513)
H20: at (-3.020, 1.042, -1.179); force (-0.082, -0.061, 0.132)
H21: at (-1.999, 1.806, 0.122); force (0.153, 0.105, -0.139)
H22: at (-1.697, -1.066, -0.972); force (-0.100, -0.059, 0.103)
H23: at (-0.003, 0.464, 1.150); force (-0.003, -0.002, 0.008)
H24: at (-0.812, -2.493, 0.888); force (0.002, -0.017, -0.006)

Bond to hydrogen, length, relaxed length, force on H away from its neighbour:
C1–H14 1.081 1.081 0.010
C1–H15 1.081 1.081 -0.005
C3–H16 1.092 1.092 0.020
C3–H17 1.088 1.088 0.005
C3–H18 1.091 1.091 0.010
C4–H19 0.997 1.083 3.693
C5–H20 1.079 1.079 0.018
C5–H21 1.080 1.080 -0.029
C6–H22 1.081 1.081 0.047
C7–H23 1.083 1.083 0.000
C8–H24 1.080 1.080 0.016

**COOC(=O)CC(=O)O**

Energy above the relaxed shape: 5.325 eV

C1: at (1.227, 1.043, 2.144); force (3.113, -6.948, 4.059)
O2: at (1.799, 1.196, 0.907); force (6.196, 2.559, 4.328)
O3: at (1.006, 1.089, -0.082); force (-4.624, 1.379, -3.646)
C4: at (0.962, -0.110, -0.519); force (1.148, -9.525, 0.369)
O5: at (1.680, -1.132, -0.136); force (-2.852, 5.207, -1.664)
C6: at (-0.225, -0.405, -1.479); force (12.270, 5.247, -8.648)
C7: at (-1.367, -0.621, -1.028); force (-16.678, -5.498, 12.133)
O8: at (-1.645, -0.811, 0.243); force (2.239, 1.575, -3.932)
O9: at (-2.504, -0.926, -1.773); force (0.638, 0.637, -2.243)
H10: at (2.087, 0.980, 3.078); force (-2.032, 1.433, -3.095)
H11: at (1.070, -0.162, 2.312); force (-0.457, 2.500, -0.738)
H12: at (0.341, 1.486, 2.407); force (-1.810, 1.779, 0.156)
H13: at (-0.303, 0.619, -2.105); force (-0.009, -1.794, 0.897)
H14: at (0.035, -1.111, -2.357); force (-0.032, 0.823, 1.636)
H15: at (-3.413, -1.107, -1.365); force (2.891, 0.625, 0.390)

Bond to hydrogen, length, relaxed length, force on H away from its neighbour:
C1–H10 1.271 1.087 -3.720
C1–H11 1.227 1.088 -2.498
C1–H12 1.025 1.088 2.374
C6–H13 1.203 1.088 -1.994
C6–H14 1.156 1.087 -1.752
O9–H15 1.013 0.966 -2.550

**C[S@@](=O)[C@@H](Cl)CO**

Energy above the relaxed shape: 3.403 eV

C1: at (2.136, 0.378, 0.718); force (-6.680, 12.388, 5.921)
S2: at (0.452, -0.197, 1.147); force (-0.835, 2.582, -2.773)
O3: at (-0.361, 1.060, 1.382); force (0.664, -0.967, 0.749)
C4: at (0.003, -0.489, -0.682); force (-4.828, -0.714, 3.992)
Cl5: at (0.450, -2.060, -1.010); force (1.601, -2.156, -1.384)
C6: at (-1.749, -0.646, -0.647); force (4.675, 7.943, 1.220)
O7: at (-2.286, 0.746, -0.628); force (-0.454, -2.863, -1.162)
H8: at (2.135, 1.298, -0.085); force (-0.321, -2.031, 2.459)
H9: at (2.529, 0.618, 1.756); force (0.017, 0.152, -1.622)
H10: at (2.548, -0.289, 0.340); force (7.025, -11.050, -5.887)
H11: at (0.209, 0.367, -1.257); force (0.785, 0.666, -0.998)
H12: at (-2.026, -1.263, 0.086); force (-1.155, -2.197, 2.920)
H13: at (-1.886, -0.918, -1.570); force (-1.251, -2.025, -4.781)
H14: at (-1.916, 1.226, 0.087); force (0.758, 0.273, 1.346)

Bond to hydrogen, length, relaxed length, force on H away from its neighbour:
C1–H8 1.221 1.087 -3.147
C1–H9 1.136 1.087 -1.445
C1–H10 0.870 1.088 14.350
C4–H11 1.052 1.089 1.242
C6–H12 0.997 1.096 3.826
C6–H13 0.972 1.088 5.283
O7–H14 0.937 0.967 1.466